**Bond dissociation enthalpies (computed, gas phase, 298.15 K, ±0.4 kcal/mol)**

CPCO

| bond | radicals formed | bond dissociation enthalpy (kcal/mol) |
| --- | --- | --- |
| O-H | CPC[O] + [H] | 97.5 |
| C-H | [CH2]PCO + [H] | 97.1 |
| C-H | CP[CH]O + [H] | 91.2 |
| C-O | [CH2]PC + [OH] | 87.6 |
| P-H | C[P]CO + [H] | 81.6 |
| C-P | [CH3] + OC[PH] | 74.3 |
| C-P | C[PH] + [CH2]O | 67.1 |

CPCc1ccccc1

| bond | radicals formed | bond dissociation enthalpy (kcal/mol) |
| --- | --- | --- |
| C-H | CPCc1cc[c]cc1 + [H] | 113.0 |
| C-H | CPCc1[c]cccc1 + [H] | 112.6 |
| C-H | CPCc1c[c]ccc1 + [H] | 112.5 |
| C-C | [CH2]PC + [c]1ccccc1 | 99.2 |
| C-H | [CH2]PCc1ccccc1 + [H] | 98.2 |
| C-H | CP[CH]c1ccccc1 + [H] | 87.4 |
| P-H | C[P]Cc1ccccc1 + [H] | 80.7 |
| C-P | [CH3] + [PH]Cc1ccccc1 | 74.0 |
| C-P | C[PH] + [CH2]c1ccccc1 | 61.1 |